**Reaction energies, calculated (gas phase, 298.15 K, ±0.03 eV)**

reaction	type	reaction enthalpy (eV)	ΔG (eV)
NC(=O)CC(=O)C1CO1 + O -> NC(=O)CC(O)(O)C1CO1	hydration of the carbonyl group	-0.359	0.152
NC(=O)CC(=O)C1CO1 + NO -> NC(=O)CC(=NO)C1CO1 + O	oxime formation	-0.418	-0.351
NC(=O)CC(=O)C1CO1 + CO -> COC(O)(CC(N)=O)C1CO1	addition of methanol to the carbonyl group	-0.520	0.050
NC(=O)CC(=O)C1CO1 + C -> CCC(N)=O + O=CC1CO1	exchange of groups with methane	0.459	0.311
NC(=O)CC(=O)C1CO1 + ClCl -> NC(=O)CC(=O)C1(Cl)CO1 + Cl	chlorination of a saturated carbon	-1.136	-1.122
NC(=O)CC(=O)C1CO1 + O -> N + O=C(O)CC(=O)C1CO1	hydrolysis of the C(=O)-N bond	0.175	0.179
NC(=O)CC(=O)C1CO1 + O -> NC(=O)CC(=O)C(O)CO	opening of the epoxide with water	-1.065	-0.576
NC(=O)CC(=O)C1CO1 + CN -> CN=C(CC(N)=O)C1CO1 + O	imine formation with methylamine	0.009	0.051
C=Cc1ccc(S)c(C#N)c1 + O[N+](=O)[O-] -> C=Cc1cc(C#N)c(S)c([N+](=O)[O-])c1 + O	nitration of the aromatic ring with nitric acid	-1.095	-1.008
C=Cc1ccc(S)c(C#N)c1 + BrBr -> N#Cc1cc(C(Br)CBr)ccc1S	addition of bromine to the C=C bond	-1.118	-0.603
C=Cc1ccc(S)c(C#N)c1 + ClCl -> C=Cc1cc(C#N)c(S)cc1Cl + Cl	chlorination of the aromatic ring	-1.208	-1.181
C=Cc1ccc(S)c(C#N)c1 + Cl -> CC(Cl)c1ccc(S)c(C#N)c1	addition of hydrogen chloride to the C=C bond	-0.597	-0.124
C=Cc1ccc(S)c(C#N)c1 + [H][H] -> CCc1ccc(S)c(C#N)c1	hydrogenation of the C=C bond	-1.232	-0.863
C=Cc1ccc(S)c(C#N)c1 + C -> C#N + C=Cc1ccc(S)c(C)c1	exchange of groups with methane	0.392	0.366
C=Cc1ccc(S)c(C#N)c1 + Cl -> N#Cc1cc(CCCl)ccc1S	addition of hydrogen chloride to the C=C bond	-0.540	-0.068
C=Cc1ccc(S)c(C#N)c1 + C -> C=C + Cc1ccc(S)c(C#N)c1	exchange of groups with methane	0.292	0.227
O=C1OCCC1C(F)(F)F + ClCl -> O=C1OCCC1(Cl)C(F)(F)F + Cl	chlorination of a saturated carbon	-1.034	-0.994
O=C1OCCC1C(F)(F)F + ClCl -> O=C1OC(Cl)CC1C(F)(F)F + Cl	chlorination of a saturated carbon	-1.338	-1.315
O=C1OCCC1C(F)(F)F + C -> CC1CCOC1=O + FC(F)F	exchange of groups with methane	0.168	0.092
CC(C)C(CC#N)CCF + ClCl -> CC(C)C(Cl)(CC#N)CCF + Cl	chlorination of a saturated carbon	-1.317	-1.260
CC(C)C(CC#N)CCF + C -> CC(C)C(C)CC#N + CCF	exchange of groups with methane	0.072	-0.026
CC(C)C(CC#N)CCF + O -> CC(C)C(CCF)CC(N)=O	addition of water to the C≡N bond	-0.723	-0.195
CC(C)C(CC#N)CCF + ClCl -> CC(C)(Cl)C(CC#N)CCF + Cl	chlorination of a saturated carbon	-1.358	-1.309
CC(C)C(CC#N)CCF + C -> CC + CCC(CC#N)CCF	exchange of groups with methane	0.138	0.081